# Isomers, calculated (gas phase, 298.15 K)

## C6H5N3 (±1.7 kJ/mol)

isomer,ΔH relative to the lowest isomer listed (kJ/mol)
c1ncc2[nH]ccc2n1,0.0
c1cc2[nH]ncc2cn1,37.9
c1ccc2n[nH]nc2c1,66.8
N#CCc1cccnn1,119.0
C#Cc1ccc(N)nn1,234.4

## C13H14O2 (±1 kJ/mol)

isomer,ΔH relative to the lowest isomer listed (kJ/mol)
O=C(O)/C=C(\Cc1ccccc1)C1CC1,0.0
O=C(O)/C=C(/Cc1ccccc1)C1CC1,2.4

## C13H22N4O4S2 (±4 kJ/mol)

isomer,ΔH relative to the lowest isomer listed (kJ/mol)
CN[C@H]1NCC[C@H]1NOCOc1snc2c1[C@H](S(C)(=O)=O)CC2,0.0
COC(=O)[C@]1(N(C)OC(C)C)SCC[C@@H]1COc1snnc1N,11.5

## C4H5NOS (±1.4 kJ/mol)

isomer,ΔH relative to the lowest isomer listed (kJ/mol)
OCc1cncs1,0.0
COc1ccsn1,9.5
COc1nccs1,10.5

## C8H13NO3 (±0.9 kJ/mol)

isomer,ΔH relative to the lowest isomer listed (kJ/mol)
COC(=O)/C=C/N(C)C[C@H]1CO1,0.0
COC(=O)/C=C\N(C)C[C@H]1CO1,19.9

## C13H24N6O3S (±4 kJ/mol)

isomer,ΔH relative to the lowest isomer listed (kJ/mol)
CC(C)[C@H](O)NNc1[nH]nnc1SCO[C@H]1CC[C@H](C(N)=O)C1,0.0
CN[C@H]1C[C@@H](N(C)c2cncnn2)C[C@@H](OCCS(C)(=O)=O)N1,90.0
CC(=O)CC(C)(C)[C@H]1[C@H](CCO)CN[C@@]1(NN)Oc1nnns1,127.2
COCN(C)[C@H](CO)N(C(C)=O)c1nnncc1SCN(C)C,178.9

## C8H9ClOS (±2 kJ/mol)

isomer,ΔH relative to the lowest isomer listed (kJ/mol)
CCOc1ccc(S)c(Cl)c1,0.0
CSc1cccc(OCCl)c1,11.7
SCOCc1ccc(Cl)cc1,18.1
ClCCO/C=C/c1cccs1,74.0

## C4H10N2OSi (±0.8 kJ/mol)

isomer,ΔH relative to the lowest isomer listed (kJ/mol)
NC/C=N/C(=O)C[SiH3],0.0
NC/C=N\C(=O)C[SiH3],9.1